Distorted molecules: calculated forces (meV/Å, ±9) and positions (Å); atoms in the order of the SMILES, hydrogens last

C#C[C@H](O)/C=C\C(=O)[C@@H]1CO1

Energy above the relaxed shape: 2751 meV

{"atoms": ["C", "C", "C", "O", "C", "C", "C", "O", "C", "C", "O", "H", "H", "H", "H", "H", "H", "H", "H"],
 "forces": [[-3167.0, 654.0, 4301.0], [2444.0, -1024.0, -2927.0], [-848.0, 2334.0, 2413.0], [-2184.0, -1531.0, 2416.0], [6214.0, 2737.0, -14054.0], [-7173.0, -2486.0, 11670.0], [3127.0, -1156.0, 1588.0], [-2943.0, 2507.0, -3486.0], [-158.0, -2925.0, 1303.0], [-7612.0, -3136.0, 2367.0], [-1045.0, 358.0, -1163.0], [1543.0, -317.0, -2291.0], [-215.0, -351.0, -363.0], [2386.0, -114.0, -2094.0], [-1028.0, -443.0, 911.0], [1143.0, 68.0, 855.0], [2305.0, 753.0, -143.0], [6049.0, 4021.0, -183.0], [1161.0, 52.0, -1120.0]],
 "positions": [[1.823, 0.015, -4.042], [1.081, 0.176, -3.072], [0.314, 0.342, -1.894], [0.051, 1.832, -1.851], [1.036, -0.148, -0.568], [0.554, -0.281, 0.503], [-0.939, -0.092, 0.841], [-1.681, 0.492, 0.159], [-1.489, -0.491, 2.138], [-0.663, -0.304, 3.336], [-0.597, -1.584, 2.831], [2.365, -0.105, -4.877], [-0.657, -0.125, -1.919], [-0.739, 1.883, -1.158], [2.122, -0.239, -0.849], [0.987, -0.838, 1.29], [-2.62, -0.748, 2.207], [0.126, 0.214, 3.337], [-1.309, -0.227, 4.278]]}

CC(=O)OC(=O)CC(=O)c1cccs1

Energy above the relaxed shape: 1719 meV

{"atoms": ["C", "C", "O", "O", "C", "O", "C", "C", "O", "C", "C", "C", "C", "S", "H", "H", "H", "H", "H", "H", "H", "H"],
 "forces": [[-4439.0, 2153.0, -847.0], [453.0, 2969.0, 1152.0], [152.0, -1467.0, -679.0], [-116.0, 83.0, 91.0], [4578.0, -4747.0, -4866.0], [-2749.0, 2747.0, 4265.0], [325.0, 1494.0, 82.0], [3074.0, 4902.0, -20.0], [-3057.0, -3645.0, 169.0], [-888.0, -2052.0, -1043.0], [3294.0, 3252.0, -3067.0], [758.0, 1065.0, 1686.0], [-2419.0, -3193.0, -3234.0], [1986.0, 2246.0, 2754.0], [52.0, -522.0, 868.0], [603.0, 511.0, 1352.0], [2203.0, -2900.0, -1442.0], [98.0, -1003.0, 512.0], [-990.0, 289.0, -399.0], [-1639.0, -1431.0, 2261.0], [-1195.0, -1228.0, -1153.0], [-82.0, 479.0, 1560.0]],
 "positions": [[3.268, 0.158, 1.718], [1.767, -0.292, 1.756], [1.208, -1.213, 1.282], [1.054, 0.699, 2.483], [-0.374, 0.913, 2.385], [-0.949, 1.33, 3.263], [-0.979, 0.296, 1.122], [-0.307, 0.658, -0.17], [0.615, 1.596, -0.196], [-0.874, 0.197, -1.392], [-1.888, -0.809, -1.534], [-2.095, -1.083, -2.907], [-1.268, -0.331, -3.726], [-0.24, 0.616, -2.97], [3.258, 1.045, 1.033], [3.563, 0.394, 2.69], [3.801, -0.558, 1.273], [-1.108, -0.753, 1.177], [-1.949, 0.739, 1.132], [-2.34, -1.187, -0.717], [-2.829, -1.764, -3.153], [-1.222, -0.484, -4.847]]}